Distorted molecules: computed positions (Å) and forces (eV/Å, ±0.009); atoms in the order of the SMILES, hydrogens last

O=[N+]([O-])CC[C@H](Cl)[N+](=O)[O-]

Energy above the relaxed shape: 4.176 eV

{"atoms": ["O", "N", "O", "C", "C", "C", "Cl", "N", "O", "O", "H", "H", "H", "H", "H"],
 "positions": [[1.507, 1.078, -1.246], [0.474, 0.734, -1.589], [0.512, 0.529, -2.883], [-0.689, 0.765, -0.981], [-0.785, -0.521, -0.032], [0.409, -0.745, 0.869], [0.463, -2.36, 1.643], [0.373, 0.312, 1.81], [1.473, 0.571, 2.568], [-0.716, 0.731, 2.068], [-0.747, 1.627, -0.335], [-1.662, 0.667, -1.665], [-1.591, -0.894, 0.307], [-0.58, -1.393, -0.886], [1.411, -0.796, 0.616]],
 "forces": [[5.731, 2.199, 6.767], [2.22, -0.691, -12.167], [-3.069, -1.19, 1.207], [-8.31, -1.838, 4.384], [8.013, -1.243, -7.17], [-0.489, -1.011, -0.071], [-0.943, 0.092, 0.407], [4.065, 0.822, 6.024], [-3.765, -0.857, -3.424], [-1.192, 1.487, 0.443], [-0.052, 0.5, -0.101], [2.729, 0.524, 1.15], [-6.132, -1.299, 2.899], [-0.358, 1.815, 1.8], [1.555, 0.691, -2.148]]}

Bond to hydrogen, length, relaxed length, force on H away from its neighbour:
C4–H11 1.079 1.087 0.342
C4–H12 1.193 1.084 -2.927
C5–H13 0.951 1.088 6.743
C5–H14 1.238 1.090 -2.580
C6–H15 1.035 1.084 1.997

CN(C)CC(=O)/C=C(/O)Cl

Energy above the relaxed shape: 1.262 eV

{"atoms": ["C", "N", "C", "C", "C", "O", "C", "C", "O", "Cl", "H", "H", "H", "H", "H", "H", "H", "H", "H", "H"],
 "positions": [[-0.034, -2.649, 0.188], [-0.222, -1.202, -0.058], [-1.661, -0.924, 0.107], [0.389, -0.594, 1.098], [0.464, 1.036, 0.801], [0.397, 1.849, 1.742], [0.64, 1.48, -0.536], [0.871, 2.661, -1.072], [1.033, 2.945, -2.328], [0.71, 4.119, -0.01], [-0.426, -3.06, 1.197], [1.027, -2.793, 0.076], [-0.544, -3.188, -0.649], [-1.877, 0.153, -0.066], [-2.181, -1.434, -0.718], [-2.12, -1.21, 1.068], [1.491, -0.905, 1.059], [0.037, -0.571, 2.104], [0.748, 0.606, -1.315], [1.15, 3.911, -2.468]],
 "forces": [[-1.024, -0.744, -0.784], [-1.771, -1.22, 2.957], [-0.857, 0.599, -1.64], [3.788, 4.056, -2.454], [-0.147, 0.194, 3.163], [-0.01, -1.748, -0.946], [0.886, -3.758, -3.535], [-1.037, 2.424, 2.773], [0.519, 0.878, -1.685], [0.346, -0.751, -1.004], [0.593, 0.848, -1.429], [0.354, -0.531, 0.259], [0.363, 0.2, 0.797], [0.353, -0.528, 0.273], [-0.031, -0.019, 0.397], [0.462, -0.113, -0.158], [-1.34, 0.409, 0.472], [-0.963, -0.929, 0.675], [-0.351, 1.74, 1.495], [-0.132, -1.008, 0.373]]}

Bond to hydrogen, length, relaxed length, force on H away from its neighbour:
C1–H11 1.158 1.101 -1.747
C1–H12 1.077 1.088 0.393
C1–H13 1.119 1.088 -0.858
C3–H14 1.112 1.089 -0.622
C3–H15 1.101 1.089 -0.274
C3–H16 1.103 1.100 -0.301
C4–H17 1.146 1.094 -1.416
C4–H18 1.066 1.099 0.935
C7–H19 1.176 1.080 -2.316
O9–H20 0.983 0.963 -1.059